## Bond dissociation enthalpy by substituent, calculated (gas phase, 298.15 K, from a machine-learned potential, ±0.5 kcal/mol)

{"substituent": "methoxy", "molecule": "COCCC(C)OC", "product": "COC[CH]C(C)OC + [H]", "bond_dissociation_enthalpy_kcal_per_mol": 101.2}
{"substituent": "cyclopropyl", "molecule": "COC(C)CCC1CC1", "product": "COC(C)[CH]CC1CC1 + [H]", "bond_dissociation_enthalpy_kcal_per_mol": 99.8}
{"substituent": "hydroxymethyl", "molecule": "COC(C)CCCO", "product": "COC(C)[CH]CCO + [H]", "bond_dissociation_enthalpy_kcal_per_mol": 98.1}
{"substituent": "amino", "molecule": "COC(C)CCN", "product": "COC(C)[CH]CN + [H]", "bond_dissociation_enthalpy_kcal_per_mol": 99.6}
{"substituent": "ethyl", "molecule": "CCCCC(C)OC", "product": "CCC[CH]C(C)OC + [H]", "bond_dissociation_enthalpy_kcal_per_mol": 99.1}
{"substituent": "methylsulfonyl", "molecule": "COC(C)CCS(C)(=O)=O", "product": "COC(C)[CH]CS(C)(=O)=O + [H]", "bond_dissociation_enthalpy_kcal_per_mol": 98.9}
{"substituent": "cyano", "molecule": "COC(C)CCC#N", "product": "COC(C)[CH]CC#N + [H]", "bond_dissociation_enthalpy_kcal_per_mol": 101.6}
{"substituent": "vinyl", "molecule": "C=CCCC(C)OC", "product": "C=CC[CH]C(C)OC + [H]", "bond_dissociation_enthalpy_kcal_per_mol": 100.2}
{"substituent": "tert-butyl", "molecule": "COC(C)CCC(C)(C)C", "product": "COC(C)[CH]CC(C)(C)C + [H]", "bond_dissociation_enthalpy_kcal_per_mol": 98.4}
{"substituent": "dimethylamino", "molecule": "COC(C)CCN(C)C", "product": "COC(C)[CH]CN(C)C + [H]", "bond_dissociation_enthalpy_kcal_per_mol": 99.7}
{"substituent": "fluoro", "molecule": "COC(C)CCF", "product": "COC(C)[CH]CF + [H]", "bond_dissociation_enthalpy_kcal_per_mol": 101.4}
{"substituent": "isopropyl", "molecule": "COC(C)CCC(C)C", "product": "COC(C)[CH]CC(C)C + [H]", "bond_dissociation_enthalpy_kcal_per_mol": 99.0}
{"substituent": "bromo", "molecule": "COC(C)CCBr", "product": "COC(C)[CH]CBr + [H]", "bond_dissociation_enthalpy_kcal_per_mol": 97.5}
{"substituent": "benzyl", "molecule": "COC(C)CCCc1ccccc1", "product": "COC(C)[CH]CCc1ccccc1 + [H]", "bond_dissociation_enthalpy_kcal_per_mol": 99.1}
{"substituent": "acetyl", "molecule": "COC(C)CCC(C)=O", "product": "COC(C)[CH]CC(C)=O + [H]", "bond_dissociation_enthalpy_kcal_per_mol": 100.1}
{"substituent": "hydroxy", "molecule": "COC(C)CCO", "product": "COC(C)[CH]CO + [H]", "bond_dissociation_enthalpy_kcal_per_mol": 100.9}
{"substituent": "phenyl", "molecule": "COC(C)CCc1ccccc1", "product": "COC(C)[CH]Cc1ccccc1 + [H]", "bond_dissociation_enthalpy_kcal_per_mol": 100.6}
{"substituent": "mercapto", "molecule": "COC(C)CCS", "product": "COC(C)[CH]CS + [H]", "bond_dissociation_enthalpy_kcal_per_mol": 99.1}
{"substituent": "methyl", "molecule": "CCCC(C)OC", "product": "CC[CH]C(C)OC + [H]", "bond_dissociation_enthalpy_kcal_per_mol": 99.2}
{"substituent": "carboxy", "molecule": "COC(C)CCC(=O)O", "product": "COC(C)[CH]CC(=O)O + [H]", "bond_dissociation_enthalpy_kcal_per_mol": 100.7}

{"substituent": "methoxycarbonyl", "molecule": "COC(=O)CC(=O)N(C)CC(F)(F)F", "product": "COC(=O)CC(=O)[N]CC(F)(F)F + [CH3]", "bond_dissociation_enthalpy_kcal_per_mol": 91.0}
{"substituent": "4-pyridyl", "molecule": "CN(CC(F)(F)F)C(=O)Cc1ccncc1", "product": "[CH3] + O=C(Cc1ccncc1)[N]CC(F)(F)F", "bond_dissociation_enthalpy_kcal_per_mol": 90.1}
{"substituent": "fluoro", "molecule": "CN(CC(F)(F)F)C(=O)CF", "product": "[CH3] + O=C(CF)[N]CC(F)(F)F", "bond_dissociation_enthalpy_kcal_per_mol": 90.9}
{"substituent": "carbamoyl", "molecule": "CN(CC(F)(F)F)C(=O)CC(N)=O", "product": "[CH3] + NC(=O)CC(=O)[N]CC(F)(F)F", "bond_dissociation_enthalpy_kcal_per_mol": 91.7}
{"substituent": "vinyl", "molecule": "C=CCC(=O)N(C)CC(F)(F)F", "product": "C=CCC(=O)[N]CC(F)(F)F + [CH3]", "bond_dissociation_enthalpy_kcal_per_mol": 90.0}
{"substituent": "methyl", "molecule": "CCC(=O)N(C)CC(F)(F)F", "product": "CCC(=O)[N]CC(F)(F)F + [CH3]", "bond_dissociation_enthalpy_kcal_per_mol": 89.5}
{"substituent": "aminomethyl", "molecule": "CN(CC(F)(F)F)C(=O)CCN", "product": "[CH3] + NCCC(=O)[N]CC(F)(F)F", "bond_dissociation_enthalpy_kcal_per_mol": 90.2}
{"substituent": "methylthio", "molecule": "CSCC(=O)N(C)CC(F)(F)F", "product": "CSCC(=O)[N]CC(F)(F)F + [CH3]", "bond_dissociation_enthalpy_kcal_per_mol": 89.8}
{"substituent": "ethynyl", "molecule": "C#CCC(=O)N(C)CC(F)(F)F", "product": "C#CCC(=O)[N]CC(F)(F)F + [CH3]", "bond_dissociation_enthalpy_kcal_per_mol": 90.3}
{"substituent": "ethyl", "molecule": "CCCC(=O)N(C)CC(F)(F)F", "product": "CCCC(=O)[N]CC(F)(F)F + [CH3]", "bond_dissociation_enthalpy_kcal_per_mol": 89.7}
{"substituent": "bromo", "molecule": "CN(CC(F)(F)F)C(=O)CBr", "product": "[CH3] + O=C(CBr)[N]CC(F)(F)F", "bond_dissociation_enthalpy_kcal_per_mol": 90.1}
{"substituent": "acetyl", "molecule": "CC(=O)CC(=O)N(C)CC(F)(F)F", "product": "CC(=O)CC(=O)[N]CC(F)(F)F + [CH3]", "bond_dissociation_enthalpy_kcal_per_mol": 91.9}
{"substituent": "cyclopropyl", "molecule": "CN(CC(F)(F)F)C(=O)CC1CC1", "product": "[CH3] + O=C(CC1CC1)[N]CC(F)(F)F", "bond_dissociation_enthalpy_kcal_per_mol": 89.5}
{"substituent": "H", "molecule": "CC(=O)N(C)CC(F)(F)F", "product": "CC(=O)[N]CC(F)(F)F + [CH3]", "bond_dissociation_enthalpy_kcal_per_mol": 89.7}
{"substituent": "acetoxy", "molecule": "CC(=O)OCC(=O)N(C)CC(F)(F)F", "product": "CC(=O)OCC(=O)[N]CC(F)(F)F + [CH3]", "bond_dissociation_enthalpy_kcal_per_mol": 89.1}
{"substituent": "amino", "molecule": "CN(CC(F)(F)F)C(=O)CN", "product": "[CH3] + NCC(=O)[N]CC(F)(F)F", "bond_dissociation_enthalpy_kcal_per_mol": 89.8}
{"substituent": "isopropenyl", "molecule": "C=C(C)CC(=O)N(C)CC(F)(F)F", "product": "C=C(C)CC(=O)[N]CC(F)(F)F + [CH3]", "bond_dissociation_enthalpy_kcal_per_mol": 90.0}
{"substituent": "carboxy", "molecule": "CN(CC(F)(F)F)C(=O)CC(=O)O", "product": "[CH3] + O=C(O)CC(=O)[N]CC(F)(F)F", "bond_dissociation_enthalpy_kcal_per_mol": 90.0}
{"substituent": "hydroxymethyl", "molecule": "CN(CC(F)(F)F)C(=O)CCO", "product": "[CH3] + O=C(CCO)[N]CC(F)(F)F", "bond_dissociation_enthalpy_kcal_per_mol": 91.2}
{"substituent": "isopropyl", "molecule": "CC(C)CC(=O)N(C)CC(F)(F)F", "product": "CC(C)CC(=O)[N]CC(F)(F)F + [CH3]", "bond_dissociation_enthalpy_kcal_per_mol": 89.7}

{"substituent": "carboxy", "molecule": "CC(C)CSCC(=O)O", "product": "CC(C)CS[CH]C(=O)O + [H]", "bond_dissociation_enthalpy_kcal_per_mol": 84.8}
{"substituent": "fluoro", "molecule": "CC(C)CSCF", "product": "CC(C)CS[CH]F + [H]", "bond_dissociation_enthalpy_kcal_per_mol": 95.6}
{"substituent": "ethyl", "molecule": "CCCSCC(C)C", "product": "CC[CH]SCC(C)C + [H]", "bond_dissociation_enthalpy_kcal_per_mol": 92.7}
{"substituent": "vinyl", "molecule": "C=CCSCC(C)C", "product": "C=C[CH]SCC(C)C + [H]", "bond_dissociation_enthalpy_kcal_per_mol": 82.2}
{"substituent": "methyl", "molecule": "CCSCC(C)C", "product": "C[CH]SCC(C)C + [H]", "bond_dissociation_enthalpy_kcal_per_mol": 92.2}
{"substituent": "ethynyl", "molecule": "C#CCSCC(C)C", "product": "C#C[CH]SCC(C)C + [H]", "bond_dissociation_enthalpy_kcal_per_mol": 83.6}
{"substituent": "4-methylphenyl", "molecule": "Cc1ccc(CSCC(C)C)cc1", "product": "Cc1ccc([CH]SCC(C)C)cc1 + [H]", "bond_dissociation_enthalpy_kcal_per_mol": 83.9}
{"substituent": "acetyl", "molecule": "CC(=O)CSCC(C)C", "product": "CC(=O)[CH]SCC(C)C + [H]", "bond_dissociation_enthalpy_kcal_per_mol": 85.5}
{"substituent": "amino", "molecule": "CC(C)CSCN", "product": "CC(C)CS[CH]N + [H]", "bond_dissociation_enthalpy_kcal_per_mol": 89.4}
{"substituent": "methoxy", "molecule": "COCSCC(C)C", "product": "CO[CH]SCC(C)C + [H]", "bond_dissociation_enthalpy_kcal_per_mol": 93.0}
{"substituent": "isopropyl", "molecule": "CC(C)CSCC(C)C", "product": "CC(C)[CH]SCC(C)C + [H]", "bond_dissociation_enthalpy_kcal_per_mol": 92.8}
{"substituent": "chloro", "molecule": "CC(C)CSCCl", "product": "CC(C)CS[CH]Cl + [H]", "bond_dissociation_enthalpy_kcal_per_mol": 91.8}
{"substituent": "dimethylamino", "molecule": "CC(C)CSCN(C)C", "product": "CC(C)CS[CH]N(C)C + [H]", "bond_dissociation_enthalpy_kcal_per_mol": 88.8}
{"substituent": "methoxycarbonyl", "molecule": "COC(=O)CSCC(C)C", "product": "COC(=O)[CH]SCC(C)C + [H]", "bond_dissociation_enthalpy_kcal_per_mol": 86.4}
{"substituent": "tert-butyl", "molecule": "CC(C)CSCC(C)(C)C", "product": "CC(C)CS[CH]C(C)(C)C + [H]", "bond_dissociation_enthalpy_kcal_per_mol": 92.6}
{"substituent": "cyano", "molecule": "CC(C)CSCC#N", "product": "CC(C)CS[CH]C#N + [H]", "bond_dissociation_enthalpy_kcal_per_mol": 83.7}
{"substituent": "nitro", "molecule": "CC(C)CSC[N+](=O)[O-]", "product": "CC(C)CS[CH][N+](=O)[O-] + [H]", "bond_dissociation_enthalpy_kcal_per_mol": 89.4}
{"substituent": "4-chlorophenyl", "molecule": "CC(C)CSCc1ccc(Cl)cc1", "product": "CC(C)CS[CH]c1ccc(Cl)cc1 + [H]", "bond_dissociation_enthalpy_kcal_per_mol": 83.5}
{"substituent": "aminomethyl", "molecule": "CC(C)CSCCN", "product": "CC(C)CS[CH]CN + [H]", "bond_dissociation_enthalpy_kcal_per_mol": 93.4}
{"substituent": "methylsulfonyl", "molecule": "CC(C)CSCS(C)(=O)=O", "product": "CC(C)CS[CH]S(C)(=O)=O + [H]", "bond_dissociation_enthalpy_kcal_per_mol": 91.9}